## Vibrations of C#CCC(=O)NCSC, C6H9NOS, computed (isolated molecules, harmonic)

Harmonic vibrations (cm^-1): 28, 66, 72, 90, 142, 173, 221, 306, 312, 329, 435, 496, 538, 629, 649, 650, 672, 717, 769, 833, 949, 952, 978, 992, 1048, 1106, 1233, 1259, 1284, 1314, 1335, 1364, 1456, 1464, 1473, 1488, 1562, 1747, 2177, 3050, 3069, 3079, 3114, 3140, 3146, 3153, 3460, 3610
Zero-point energy: 371.6 kJ/mol
Entropy at 298.15 K (vibrations below 60 cm^-1 counted as 60): 433.0 J/(mol K)
Rotational constants (GHz): 2.113, 0.803, 0.691